**Proton affinities (computed, gas phase, 298.15 K, ±0.5 kcal/mol)**

CSn1ccnn1:

| ion formed | atom | proton affinity (kcal/mol) |
| --- | --- | --- |
| CSn1cc[nH+]n1 | N | 216.6 |
| CSn1ccn[nH+]1 | N | 207.4 |
| C[SH+]n1ccnn1 | S | 181.1 |

CC(CN)C(F)(F)F:

| ion formed | atom | proton affinity (kcal/mol) |
| --- | --- | --- |
| CC(C[NH3+])C(F)(F)F | N | 214.3 |

CCC1CN(Cl)CCO1:

| ion formed | atom | proton affinity (kcal/mol) |
| --- | --- | --- |
| CCC1C[NH+](Cl)CCO1 | N | 210.3 |
| CCC1CN(Cl)CC[OH+]1 | O | 193.5 |

CC#CC(=O)CC(=O)c1ccc(F)cc1:

| ion formed | atom | proton affinity (kcal/mol) |
| --- | --- | --- |
| CC#CC(=O)CC(=[OH+])c1ccc(F)cc1 | O | 215.1 |

OB(O)NC(=S)Nc1ccncc1:

| ion formed | atom | proton affinity (kcal/mol) |
| --- | --- | --- |
| OB(O)NC(=S)Nc1cc[nH+]cc1 | N | 229.1 |
| OB(O)NC(=[SH+])Nc1ccncc1 | S | 214.4 |

C=CCOCC=CCO:

| ion formed | atom | proton affinity (kcal/mol) |
| --- | --- | --- |
| C=CC[OH+]CC=CCO | O | 211.7 |